Reaction enthalpies from bond strengths, computed (gas phase, 298.15 K, bond dissociation enthalpies in kJ/mol, ±2 kJ/mol)

CC(=O)NC1CCCC(N(C)C)C1 + methane, C → CC(=O)NC1CCCC(C)C1 + dimethylamine, CNC; broken C-N in CC(=O)NC1CCCC(N(C)C)C1 324.5, C-H in methane, C 438.0; formed C-C in CC(=O)NC1CCCC(C)C1 374.3, N-H in dimethylamine, CNC 392.6; ΔH 762.5 - 766.9 = -4.4 kJ/mol